Computed isomers (gas phase, 298.15 K, ±1.1 kJ/mol)

C10H14O2

| isomer | enthalpy above the lowest of these (kJ/mol) |
| --- | --- |
| C=C(/C=C/CC(=O)O)C1CCC1 | 0 |
| C=C(/C=C\CC(=O)O)C1CCC1 | 14 |

C3H7BN2O2

| isomer | enthalpy above the lowest of these (kJ/mol) |
| --- | --- |
| N#C[C@H](N)CB(O)O | 0 |
| N#CC[C@H](N)B(O)O | 3 |
| OB(O)[C@H]1CCN=N1 | 85 |

C11H18N2O4

| isomer | enthalpy above the lowest of these (kJ/mol) |
| --- | --- |
| CC(=O)[C@H]1OCC[C@@H]2C[C@H](N)OC[C@@]21C(N)=O | 0 |
| CC(=O)[C@H]1OCC[C@H]2C[C@H](N)OC[C@@]21C(N)=O | 8 |
| CC(=O)[C@H]1OCC[C@H]2C[C@@H](N)OC[C@]21C(N)=O | 12 |
| CC(=O)[C@H]1OCC[C@H]2C[C@@H](N)OC[C@@]21C(N)=O | 14 |

C12H15N3O5S

| isomer | enthalpy above the lowest of these (kJ/mol) |
| --- | --- |
| COc1cnc2c(n1)[C@H](OC(=O)[C@]1(O)CNCO1)CSC2 | 0 |
| COc1cnc2c(n1)[C@H](OC(=O)[C@@]1(O)CNCO1)CSC2 | 0 |

C11H17N7O2S2

| isomer | enthalpy above the lowest of these (kJ/mol) |
| --- | --- |
| CN[C@]1(C)CN[C@H]2[C@@H](S(=O)(=O)Nc3cnns3)[C@H](N)[C@]21C#N | 0 |
| CN[C@]1(C)CN[C@@H]2[C@H](S(=O)(=O)Nc3cnns3)[C@H](N)[C@@]21C#N | 8 |
| CN[C@]1(C)CN[C@@H]2[C@H](S(=O)(=O)Nc3cnns3)[C@@H](N)[C@]21C#N | 134 |

C12H13NO

| isomer | enthalpy above the lowest of these (kJ/mol) |
| --- | --- |
| C=C(/C=C/Cc1ccccc1)C(N)=O | 0 |
| C=C(/C=C\Cc1ccccc1)C(N)=O | 6 |

C10H12N4O

| isomer | enthalpy above the lowest of these (kJ/mol) |
| --- | --- |
| N#Cc1cc(C(=O)C[C@H]2C[C@H]2NN)c[nH]1 | 0 |
| N#Cc1cc(C(=O)C[C@H]2C[C@@H]2NN)c[nH]1 | 1 |

C10H16O

| isomer | enthalpy above the lowest of these (kJ/mol) |
| --- | --- |
| C1C[C@H]2C[C@@H](C1)[C@H]([C@@H]1CO1)C2 | 0 |
| C1C[C@H]2C[C@@H](C1)[C@H]([C@H]1CO1)C2 | 1 |